Proton affinities of CC#CC(=O)OC, computed (gas phase, 298.15 K, ±0.019 eV)

ion formed       atom  proton affinity (eV)
CC#CC(=[OH+])OC  O     8.657
CC#CC(=O)[OH+]C  O     7.779